## Calculated reaction enthalpies from bond strengths (gas phase, 298.15 K, bond dissociation enthalpies in kJ/mol, machine-learned potential, ±2 kJ/mol)

C=CCCCCc1ccccc1 + BrBr -> BrCCc1ccccc1 + C=CCCBr
Broken: C-C in C=CCCCCc1ccccc1 375.9, Br-Br in BrBr 192.5
Formed: C-Br in BrCCc1ccccc1 300.5, C-Br in C=CCCBr 298.0
ΔH = 568.4 - 598.5 = -30.1 kJ/mol

CSCC(OC(C)=O)c1ccccc1 + ClCl -> CSCC(Cl)OC(C)=O + Clc1ccccc1
Broken: C-C in CSCC(OC(C)=O)c1ccccc1 423.2, Cl-Cl in ClCl 242.0
Formed: C-Cl in CSCC(Cl)OC(C)=O 344.8, C-Cl in Clc1ccccc1 405.4
ΔH = 665.2 - 750.2 = -85.0 kJ/mol

C=CCC=[N+]=[N-] + N -> C=CN + CC=[N+]=[N-]
Broken: C-C in C=CCC=[N+]=[N-] 342.8, N-H in N 448.6
Formed: C-N in C=CN 427.3, C-H in CC=[N+]=[N-] 348.1
ΔH = 791.4 - 775.4 = 16.0 kJ/mol